# Conformers (calculated, isolated molecules, atoms numbered as in the SMILES, hydrogens last, machine-learned potential, ±0.1 kcal/mol)

## C#CCOc1cc(NN)co1

conformer: shape | relative energy (kcal/mol)
- 1: C2-C3-O4-C5 -73°; C3-O4-C5-C6 2°; C6-C7-N8-N9 165°; C7-N8-N9-H17 -33° | 0.00
- 2: C2-C3-O4-C5 -179°; C3-O4-C5-C6 0°; C6-C7-N8-N9 -165°; C7-N8-N9-H17 -84° | 0.57
- 3: C2-C3-O4-C5 -74°; C3-O4-C5-C6 3°; C6-C7-N8-N9 169°; C7-N8-N9-H17 -86° | 1.41
- 4: C2-C3-O4-C5 -174°; C3-O4-C5-C6 171°; C6-C7-N8-N9 165°; C7-N8-N9-H17 -33° | 1.43
- 5: C2-C3-O4-C5 -74°; C3-O4-C5-C6 5°; C6-C7-N8-N9 -169°; C7-N8-N9-H17 -156° | 1.49

## CC(=O)Oc1ccc2cccc(S(C)(=O)=O)c2c1

- 1: C1-C2-O4-C5 179°; C2-O4-C5-C6 130°; C11-C12-S13-C14 -110° | 0.00
- 2: C1-C2-O4-C5 -179°; C2-O4-C5-C6 67°; C11-C12-S13-C14 -106° | 0.88
- 3: C1-C2-O4-C5 -179°; C2-O4-C5-C6 -57°; C11-C12-S13-C14 -107° | 1.09

## NCCNS(=O)(=O)c1ccccc1

- 1: H14-N1-C2-C3 76°; N1-C2-C3-N4 58°; C2-C3-N4-S5 -177°; C3-N4-S5-O6 177°; N4-S5-C8-C9 82° | 0.00
- 2: H14-N1-C2-C3 165°; N1-C2-C3-N4 -54°; C2-C3-N4-S5 -100°; C3-N4-S5-O6 175°; N4-S5-C8-C9 -99° | 0.38
- 3: H14-N1-C2-C3 161°; N1-C2-C3-N4 -56°; C2-C3-N4-S5 -89°; C3-N4-S5-O6 26°; N4-S5-C8-C9 110° | 1.12
- 4: H14-N1-C2-C3 -75°; N1-C2-C3-N4 -57°; C2-C3-N4-S5 175°; C3-N4-S5-O6 -162°; N4-S5-C8-C9 74° | 1.12
- 5: H14-N1-C2-C3 89°; N1-C2-C3-N4 -49°; C2-C3-N4-S5 -62°; C3-N4-S5-O6 -39°; N4-S5-C8-C9 -107° | 1.98

## FC(F)(F)O[C@H]1CC[C@H](c2ccc(Cl)cc2)C1

- 1: F1-C2-O5-C6 -63°; C2-O5-C6-C7 149°; C8-C9-C10-C11 -52° | 0.00
- 2: F1-C2-O5-C6 63°; C2-O5-C6-C7 99°; C8-C9-C10-C11 131° | 0.03
- 3: F1-C2-O5-C6 -161°; C2-O5-C6-C7 -177°; C8-C9-C10-C11 -58° | 0.34
- 4: F1-C2-O5-C6 -55°; C2-O5-C6-C7 94°; C8-C9-C10-C11 178° | 0.52
- 5: F1-C2-O5-C6 -57°; C2-O5-C6-C7 97°; C8-C9-C10-C11 -128° | 0.56

## FC(F)(F)O[C@H]1CC[C@@H](c2ccc(Cl)cc2)C1

- 1: F1-C2-O5-C6 176°; C2-O5-C6-C7 147°; C8-C9-C10-C11 -114° | 0.00
- 2: F1-C2-O5-C6 -57°; C2-O5-C6-C7 99°; C8-C9-C10-C11 -113° | 0.03
- 3: F1-C2-O5-C6 -56°; C2-O5-C6-C7 95°; C8-C9-C10-C11 179° | 1.50

## COC(=O)C(C)(C)CS(C)(=O)=O

- 1: C1-O2-C3-O4 -3°; O2-C3-C5-C6 -26°; C3-C5-C8-S9 56°; C5-C8-S9-C10 -112° | 0.00
- 2: C1-O2-C3-O4 4°; O2-C3-C5-C6 18°; C3-C5-C8-S9 -72°; C5-C8-S9-C10 153° | 0.47
- 3: C1-O2-C3-O4 -6°; O2-C3-C5-C6 81°; C3-C5-C8-S9 -61°; C5-C8-S9-C10 -92° | 1.24